Conformers (calculated, gas phase, atoms numbered as in the SMILES, hydrogens last, ±0.4 kJ/mol)

C(=C/c1ccncc1)/Oc1ccccc1

conformer  shape                                                     energy above the lowest (kJ/mol)
1          C1-C2-C3-C4 -178°; C2-C1-O9-C10 157°; C1-O9-C10-C11 148°  0.0
2          C1-C2-C3-C4 -180°; C2-C1-O9-C10 -164°; C1-O9-C10-C11 36°  0.0
3          C1-C2-C3-C4 -174°; C2-C1-O9-C10 155°; C1-O9-C10-C11 145°  0.3

C(=C\c1ccncc1)/Oc1ccccc1

conformer  shape                                                     energy above the lowest (kJ/mol)
1          C1-C2-C3-C4 -161°; C2-C1-O9-C10 -153°; C1-O9-C10-C11 30°  0.0
2          C1-C2-C3-C4 16°; C2-C1-O9-C10 159°; C1-O9-C10-C11 152°    0.9
3          C1-C2-C3-C4 170°; C2-C1-O9-C10 -2°; C1-O9-C10-C11 -86°    1.9

N#Cc1ccc(O)cc1S[C@@H]1CCC[C@H]2CC[C@@H]2C1

conformer  shape                                                        energy above the lowest (kJ/mol)
1          C5-C6-O7-H22 -179°; C8-C9-S10-C11 118°; C9-S10-C11-C12 -63°  0.0
2          C5-C6-O7-H22 179°; C8-C9-S10-C11 -120°; C9-S10-C11-C12 177°  0.7
3          C5-C6-O7-H22 0°; C8-C9-S10-C11 119°; C9-S10-C11-C12 -64°     1.4
4          C5-C6-O7-H22 180°; C8-C9-S10-C11 -73°; C9-S10-C11-C12 -64°   5.5
5          C5-C6-O7-H22 -179°; C8-C9-S10-C11 90°; C9-S10-C11-C12 65°    6.6

N#Cc1ccc(O)cc1S[C@@H]1CCC[C@H]2CC[C@H]2C1

conformer  shape                                                         energy above the lowest (kJ/mol)
1          C5-C6-O7-H22 -179°; C8-C9-S10-C11 114°; C9-S10-C11-C12 -74°   0.0
2          C5-C6-O7-H22 0°; C8-C9-S10-C11 114°; C9-S10-C11-C12 -74°      1.2
3          C5-C6-O7-H22 -179°; C8-C9-S10-C11 56°; C9-S10-C11-C12 -178°   3.4
4          C5-C6-O7-H22 -1°; C8-C9-S10-C11 53°; C9-S10-C11-C12 -179°     3.6
5          C5-C6-O7-H22 179°; C8-C9-S10-C11 -119°; C9-S10-C11-C12 -168°  3.6

N=C(Cc1ccncc1)OCOc1ccccc1

conformer  shape                                                                                              energy above the lowest (kJ/mol)
1          N1-C2-C3-C4 110°; C2-C3-C4-C5 81°; N1-C2-O10-C11 -6°; C2-O10-C11-O12 -174°; O10-C11-O12-C13 75°    0.0
2          N1-C2-C3-C4 -112°; C2-C3-C4-C5 -117°; N1-C2-O10-C11 7°; C2-O10-C11-O12 61°; O10-C11-O12-C13 65°    2.1
3          N1-C2-C3-C4 -112°; C2-C3-C4-C5 62°; N1-C2-O10-C11 7°; C2-O10-C11-O12 60°; O10-C11-O12-C13 62°      2.1
4          N1-C2-C3-C4 108°; C2-C3-C4-C5 109°; N1-C2-O10-C11 -11°; C2-O10-C11-O12 71°; O10-C11-O12-C13 73°    8.4
5          N1-C2-C3-C4 -110°; C2-C3-C4-C5 -127°; N1-C2-O10-C11 2°; C2-O10-C11-O12 -178°; O10-C11-O12-C13 77°  8.4